# Computed acidities (gas phase, 298.15 K, from a machine-learned potential, ±0.6 kcal/mol)

## COc1cccc(NC[N+](=O)[O-])c1

ion formed,atom,deprotonation enthalpy (kcal/mol)
COc1cccc(N[CH-][N+](=O)[O-])c1,C,347.6
COc1cccc([N-]C[N+](=O)[O-])c1,N,348.6

## COc1cccc(NCc2ccccc2)c1

ion formed,atom,deprotonation enthalpy (kcal/mol)
COc1cccc([N-]Cc2ccccc2)c1,N,359.8